# Electron affinities of radicals, computed (gas phase, 298.15 K, machine-learned potential, ±0.5 kcal/mol)

{"radical": "COC(=O)[CH]CF", "anion": "COC(=O)[CH-]CF", "electron_affinity_kcal_per_mol": 49.4}
{"radical": "C=CC(=O)[CH]CCO", "anion": "C=CC(=O)[CH-]CCO", "electron_affinity_kcal_per_mol": 56.0}
{"radical": "[C]#Cn1ccc(OC)n1", "anion": "[C-]#Cn1ccc(OC)n1", "electron_affinity_kcal_per_mol": 68.7}
{"radical": "[CH2]C(=O)OCOC(=O)NCC(=O)O", "anion": "[CH2-]C(=O)OCOC(=O)NCC(=O)O", "electron_affinity_kcal_per_mol": 55.7}
{"radical": "CC(=O)OCOC(=O)[N]CC(=O)O", "anion": "CC(=O)OCOC(=O)[N-]CC(=O)O", "electron_affinity_kcal_per_mol": 86.4}
{"radical": "CC(=O)OCOC(=O)N[CH]C(=O)O", "anion": "CC(=O)OCOC(=O)N[CH-]C(=O)O", "electron_affinity_kcal_per_mol": 44.5}
{"radical": "CC(=O)OCOC(=O)NCC([O])=O", "anion": "CC(=O)OCOC(=O)NCC(=O)[O-]", "electron_affinity_kcal_per_mol": 95.4}
{"radical": "[C]#Cc1nc(N)c[nH]1", "anion": "[C-]#Cc1nc(N)c[nH]1", "electron_affinity_kcal_per_mol": 68.4}
{"radical": "C#Cc1nc([NH])c[nH]1", "anion": "C#Cc1nc([NH-])c[nH]1", "electron_affinity_kcal_per_mol": 29.5}
{"radical": "C#CC1=NC(N)=C[N]1", "anion": "C#Cc1nc(N)c[n-]1", "electron_affinity_kcal_per_mol": 51.4}